# Isomers of C7H10ClNO2, calculated (gas phase, 298.15 K, ±0.009 eV)

isomer: relative enthalpy (eV)
C=C[C@@H](Cl)N/C=C\CC(=O)O: 0.000
C=C[C@@H](Cl)N/C=C/CC(=O)O: 0.079